Computed tautomeric equilibria (gas phase, 298.15 K, ±0.4 kcal/mol)

tautomer A: tautomer B; ΔH (A to B) (kcal/mol); ΔG (A to B) (kcal/mol); B at equilibrium (%)
C1=NC2=NCCC2N1: c1nc2c([nH]1)CCN2; -2.1; -2.4; 98
C1=NC2CCNC2=N1: c1nc2c([nH]1)CCN2; -0.7; -0.9; 81
C1=NC2CCN=C2N1: c1nc2c([nH]1)CCN2; -0.7; -1.0; 84
c1nc2c([nH]1)NCC2: c1nc2c([nH]1)CCN2; -1.9; -1.8; 95
c1nc2c([nH]1)CN2: c1nc2c([nH]1)NC2; 1.9; 1.8; 4
C1=NC2=NCCC2S1: c1nc2c(s1)CCN2; -3.9; -4.0; >99
C1=NC=C2CCN=C2N1: c1ncc2c(n1)NCC2; -10.9; -10.2; >99
C1=NC2=NCCC2=CN1: c1ncc2c(n1)NCC2; -16.0; -15.2; >99
C1=NC2=NCNC2=CN1: c1ncc2c(n1)NCN2; -9.8; -9.5; >99
C1=NC=C2NCN=C2N1: c1ncc2c(n1)NCN2; -5.0; -4.8; >99
C1=NN=NC2=NCCC12: c1nnnc2c1CCN2; -27.1; -26.8; >99
C1=C2CCN=C2N=NN1: c1nnnc2c1CCN2; -12.4; -11.7; >99
C1=C2CCN=C2NN=N1: c1nnnc2c1CCN2; -6.1; -5.5; >99
C1=NSC2=NCNCC12: c1nsc2c1CNCN2; -15.7; -15.3; >99
C1=C2CNCN=C2SN1: c1nsc2c1CNCN2; -15.2; -15.0; >99
C1=C2CCCN=C2NO1: c1onc2c1CCCN2; -18.0; -17.9; >99
C1=C2NCN=C2NO1: c1onc2c1NCN2; -12.2; -11.9; >99
CC=c1ccc(=CO)o1: CCc1ccc(C=O)o1; -17.4; -17.5; >99
CC=C1C=CC(C=O)O1: CCc1ccc(C=O)o1; -17.5; -16.8; >99
N=C(O)C1CCCCO1: NC(=O)C1CCCCO1; -12.6; -13.0; >99
NC(O)=C1CCCCO1: NC(=O)C1CCCCO1; -25.3; -25.1; >99